# Reaction enthalpies from bond strengths, computed (isolated molecules, 298.15 K, bond dissociation enthalpies in kcal/mol, ±0.6 kcal/mol)

CC(=O)Nc1cccc(Cc2ccc(N)cc2)c1 + hydrogen ([H][H]) -> acetamidobenzene (CC(=O)Nc1ccccc1) + Cc1ccc(N)cc1: ΔH -6.6 kcal/mol
  broken: C-C in CC(=O)Nc1cccc(Cc2ccc(N)cc2)c1 90.2, H-H in hydrogen ([H][H]) 104.1
  formed: C-H in acetamidobenzene (CC(=O)Nc1ccccc1) 112.6, C-H in Cc1ccc(N)cc1 88.3

CC(=O)OCc1cccc(OS(=O)(=O)O)c1 + hydrogen ([H][H]) -> O=S(=O)(O)O + CC(=O)OCc1ccccc1: ΔH -16.0 kcal/mol
  broken: O-C in CC(=O)OCc1cccc(OS(=O)(=O)O)c1 102.3, H-H in hydrogen ([H][H]) 104.1
  formed: O-H in O=S(=O)(O)O 109.7, C-H in CC(=O)OCc1ccccc1 112.7

CC(=O)OCc1cccc(P(=O)(O)O)c1 + hydrogen chloride (Cl) -> O=P(O)(O)c1cccc(CCl)c1 + acetic acid (CC(=O)O): ΔH -1.5 kcal/mol
  broken: C-O in CC(=O)OCc1cccc(P(=O)(O)O)c1 76.4, Cl-H in hydrogen chloride (Cl) 103.0
  formed: C-Cl in O=P(O)(O)c1cccc(CCl)c1 71.6, O-H in acetic acid (CC(=O)O) 109.3